A distorted molecule: calculated positions (Å) and forces (kcal/mol/Å, ±0.2); atoms in the order of the SMILES, hydrogens last

CC(C)(C)NCC(=O)O:

Energy above the relaxed shape: 192.0 kcal/mol

{"atoms": ["C", "C", "C", "C", "N", "C", "C", "O", "O", "H", "H", "H", "H", "H", "H", "H", "H", "H", "H", "H", "H", "H"],
 "positions": [[-1.698, 0.998, -1.015], [-0.353, 0.611, -0.305], [0.706, 1.252, -1.129], [-0.21, 1.03, 1.35], [-0.155, -0.671, -0.465], [1.014, -1.562, 0.293], [0.761, -2.131, 1.29], [1.701, -2.448, 2.145], [-0.514, -2.148, 1.691], [-2.386, 0.533, -0.336], [-1.803, 0.79, -1.882], [-1.889, 2.096, -0.86], [1.632, 1.029, -0.958], [0.619, 2.327, -1.081], [0.722, 0.925, -2.218], [-0.909, 0.612, 1.793], [-0.247, 2.099, 1.245], [0.911, 0.863, 1.514], [-0.362, -1.065, -1.35], [1.645, -0.85, 0.297], [1.409, -2.288, -0.513], [-1.11, -1.802, 0.913]],
 "forces": [[30.7, 94.3, 308.5], [8.8, 125.8, 14.1], [-77.9, 68.4, -63.5], [181.8, 87.9, -200.5], [0.8, -237.3, 44.8], [2.6, 167.1, -530.5], [-52.5, -214.3, 530.6], [-84.2, 9.3, -79.1], [-35.5, -12.5, -24.5], [-25.3, -9.8, -6.7], [-20.2, -70.4, -248.3], [8.5, -20.6, -7.4], [127.1, -32.7, 51.0], [3.0, 13.8, -8.2], [-24.6, 10.5, 22.5], [-136.0, -90.3, 111.1], [-12.9, 13.0, 14.5], [-44.4, -10.6, 13.8], [1.2, -3.6, -15.8], [121.3, 99.4, 18.4], [-13.9, 23.8, 20.9], [41.5, -11.3, 34.3]]}